## Proton affinities, calculated (isolated molecules, 298.15 K, from a machine-learned potential, ±0.02 eV)

### CC(=O)Nc1cc([N+](=O)[O-])[nH]n1

ion formed	atom	proton affinity (eV)
CC(=[OH+])Nc1cc([N+](=O)[O-])[nH]n1	O	9.123
CC(=O)Nc1cc([N+](=O)[O-])[nH][nH+]1	N	9.071

### CC(=O)Nc1cc([N+](=O)[O-])n[nH]1

ion formed	atom	proton affinity (eV)
CC(=[OH+])Nc1cc([N+](=O)[O-])n[nH]1	O	8.296

### CC(=O)Oc1cc(C#N)[nH]n1

ion formed	atom	proton affinity (eV)
CC(=O)Oc1cc(C#N)[nH][nH+]1	N	8.918
CC(=[OH+])Oc1cc(C#N)[nH]n1	O	8.607
CC(=O)Oc1cc(C#[NH+])[nH]n1	N	8.079

### CC(=O)Oc1cc(C#N)n[nH]1

ion formed	atom	proton affinity (eV)
CC(=O)Oc1cc(C#N)[nH+][nH]1	N	8.893
CC(=O)Oc1cc(C#[NH+])n[nH]1	N	8.451
CC(=[OH+])Oc1cc(C#N)n[nH]1	O	7.712

### CC(=O)Oc1cc(C(N)=O)n[nH]1

ion formed	atom	proton affinity (eV)
CC(=O)Oc1cc(C(N)=[OH+])n[nH]1	O	9.425
CC(=O)Oc1cc(C(N)=O)[nH+][nH]1	N	9.371
CC(=[OH+])Oc1cc(C(N)=O)n[nH]1	O	8.074

### CC(=O)Oc1cc(C2CC2)n[nH]1

ion formed	atom	proton affinity (eV)
CC(=O)Oc1cc(C2CC2)[nH+][nH]1	N	9.744
CC(=[OH+])Oc1cc(C2CC2)n[nH]1	O	8.312

### CC(=O)Oc1cc(C=O)[nH]n1

ion formed	atom	proton affinity (eV)
CC(=O)Oc1cc(C=O)[nH][nH+]1	N	9.187
CC(=[OH+])Oc1cc(C=O)[nH]n1	O	8.814
CC(=O)Oc1cc(C=[OH+])[nH]n1	O	8.470

### CC(=O)Oc1cc(CO)[nH]n1

ion formed	atom	proton affinity (eV)
CC(=O)Oc1cc(CO)[nH][nH+]1	N	9.744
CC(=[OH+])Oc1cc(CO)[nH]n1	O	9.266
CC(=O)Oc1cc(C[OH2+])[nH]n1	O	8.001